Electron affinities of radicals (calculated, isolated molecules, 298.15 K, machine-learned potential, ±0.6 kcal/mol)

{"radical": "COP(=O)(CC(=O)N[CH]C(=O)O)OC", "anion": "COP(=O)(CC(=O)N[CH-]C(=O)O)OC", "electron_affinity_kcal_per_mol": 47.5}
{"radical": "COP(=O)(CC(=O)N[CH]S(C)(=O)=O)OC", "anion": "COP(=O)(CC(=O)N[CH-]S(C)(=O)=O)OC", "electron_affinity_kcal_per_mol": 49.9}
{"radical": "[CH2]C(=O)OCNC(=O)CP(=O)(OC)OC", "anion": "[CH2-]C(=O)OCNC(=O)CP(=O)(OC)OC", "electron_affinity_kcal_per_mol": 56.2}
{"radical": "[CH2]S(=O)(=O)CNC(=O)CP(=O)(OC)OC", "anion": "[CH2-]S(=O)(=O)CNC(=O)CP(=O)(OC)OC", "electron_affinity_kcal_per_mol": 65.9}
{"radical": "COP(=O)([CH]C(=O)NCOC(C)=O)OC", "anion": "COP(=O)([CH-]C(=O)NCOC(C)=O)OC", "electron_affinity_kcal_per_mol": 68.8}
{"radical": "COP(=O)([CH]C(=O)NCS(C)(=O)=O)OC", "anion": "COP(=O)([CH-]C(=O)NCS(C)(=O)=O)OC", "electron_affinity_kcal_per_mol": 75.5}
{"radical": "COP(=O)([CH]C(=O)NCC(=O)O)OC", "anion": "COP(=O)([CH-]C(=O)NCC(=O)O)OC", "electron_affinity_kcal_per_mol": 75.8}
{"radical": "COP(=O)(CC(=O)[N]COC(C)=O)OC", "anion": "COP(=O)(CC(=O)[N-]COC(C)=O)OC", "electron_affinity_kcal_per_mol": 78.4}
{"radical": "COOCC(=O)[N]C[N+](=O)[O-]", "anion": "COOCC(=O)[N-]C[N+](=O)[O-]", "electron_affinity_kcal_per_mol": 87.7}
{"radical": "COP(=O)(CC(=O)[N]CS(C)(=O)=O)OC", "anion": "COP(=O)(CC(=O)[N-]CS(C)(=O)=O)OC", "electron_affinity_kcal_per_mol": 92.9}
{"radical": "COP(=O)(CC(=O)[N]CC(=O)O)OC", "anion": "COP(=O)(CC(=O)[N-]CC(=O)O)OC", "electron_affinity_kcal_per_mol": 93.9}
{"radical": "COP(=O)(CC(=O)NCC([O])=O)OC", "anion": "COP(=O)(CC(=O)NCC(=O)[O-])OC", "electron_affinity_kcal_per_mol": 96.7}